# Isomers, calculated (gas phase, 298.15 K)

## C12H18N4O (±0.03 eV)

isomer: enthalpy above the lowest of these (eV)
c1ncnc(O[C@@H]2CC[C@H]3NCCC[C@@H]3C2)n1: 0.000
O=C(Nc1cc[nH]c1)N1CN[C@@H]2CCC[C@@H]2C1: 0.146
CN(c1ncncn1)[C@@H]1CO[C@H]2CCCC[C@H]21: 0.338
c1cnc(N[C@@H]2NC[C@H]3CCCC[C@@H]3O2)cn1: 0.349
c1cc(O[C@@H]2CC[C@@H]3CCCCN[C@H]32)nnn1: 2.347

## C6H6BrNOS (±0.009 eV)

O/N=C(/CBr)c1cccs1: 0.000
O/N=C(\CBr)c1cccs1: 0.024

## C14H20O (±0.011 eV)

c1occ2c1CCC[C@@H]1CCCC[C@@H]1C2: 0.000
c1occ2c1CCC[C@@H]1CCCC[C@H]1C2: 0.027

## C15H14O2S (±0.012 eV)

C=CO[C@@H](/C=C/c1cccs1)Oc1ccccc1: 0.000
C=CO[C@@H](/C=C\c1cccs1)Oc1ccccc1: 0.043

## C15H27ClN2O2 (±0.04 eV)

N[C@@H]1CC[C@@H](/C=N/O)[C@@H](OC2CCCCCCC2)[C@@H]1Cl: 0.000
CO[C@@H](Cl)[C@@H]1CCC[C@@H]2CCC[C@@H](N)[C@]2(/C=N/O)CC1: 0.146
CC(C)(C)[C@@H]1CCN[C@@H]2C[C@H](Cl)C[C@@]21C(C)(C)[N+](=O)[O-]: 1.215

## C14H10F3N (±0.012 eV)

N#Cc1ccc([C@H]2C=C[C@@H](C(F)(F)F)C=C2)cc1: 0.000
N#Cc1ccc([C@H]2C=C[C@H](C(F)(F)F)C=C2)cc1: 0.027